**Conformers (calculated, isolated molecules, atoms numbered as in the SMILES, hydrogens last, ±0.1 kcal/mol)**

**N#Cc1cccc(/N=C/C2CCCCC2)c1OC(F)(F)F**

{"conformer": "1", "shape": "C6-C7-N8-C9 -122°; N8-C9-C10-C11 123°; C7-C16-O17-C18 91°; C16-O17-C18-F19 60°; C9 on C10 equatorial", "relative_energy_kcal_per_mol": 0.00}
{"conformer": "2", "shape": "C6-C7-N8-C9 124°; N8-C9-C10-C11 121°; C7-C16-O17-C18 -91°; C16-O17-C18-F19 179°; C9 on C10 equatorial", "relative_energy_kcal_per_mol": 0.08}
{"conformer": "3", "shape": "C6-C7-N8-C9 -58°; N8-C9-C10-C11 115°; C7-C16-O17-C18 -71°; C16-O17-C18-F19 -6°; C9 on C10 equatorial", "relative_energy_kcal_per_mol": 1.08}
{"conformer": "4", "shape": "C6-C7-N8-C9 -57°; N8-C9-C10-C11 -123°; C7-C16-O17-C18 -70°; C16-O17-C18-F19 114°; C9 on C10 equatorial", "relative_energy_kcal_per_mol": 1.32}
{"conformer": "5", "shape": "C6-C7-N8-C9 56°; N8-C9-C10-C11 10°; C7-C16-O17-C18 70°; C16-O17-C18-F19 129°; C9 on C10 axial", "relative_energy_kcal_per_mol": 2.03}

**NCc1cncnn1**

{"conformer": "1", "shape": "H9-N1-C2-C3 -169°; N1-C2-C3-C4 44°", "relative_energy_kcal_per_mol": 0.00}
{"conformer": "2", "shape": "H9-N1-C2-C3 58°; N1-C2-C3-C4 180°", "relative_energy_kcal_per_mol": 0.63}

**NC(=O)N1CCCCCC1**

{"conformer": "1", "shape": "H11-N1-C2-O3 -13°; N1-C2-N4-C5 -176°", "relative_energy_kcal_per_mol": 0.00}
{"conformer": "2", "shape": "H11-N1-C2-O3 152°; N1-C2-N4-C5 -172°", "relative_energy_kcal_per_mol": 0.14}
{"conformer": "3", "shape": "H11-N1-C2-O3 -14°; N1-C2-N4-C5 -179°", "relative_energy_kcal_per_mol": 0.43}
{"conformer": "4", "shape": "H11-N1-C2-O3 152°; N1-C2-N4-C5 -176°", "relative_energy_kcal_per_mol": 0.70}
{"conformer": "5", "shape": "H11-N1-C2-O3 158°; N1-C2-N4-C5 -171°", "relative_energy_kcal_per_mol": 1.05}

**C=CCOc1nnc2ccc([N+](=O)[O-])c(NO)c2c1OCC**

{"conformer": "1", "shape": "C1-C2-C3-O4 1°; C2-C3-O4-C5 179°; C3-O4-C5-N6 0°; C10-C11-N12-O13 21°; C11-C15-N16-O17 121°; hydrogen bond N16-H···O14 1.90 Å", "relative_energy_kcal_per_mol": 0.00}
{"conformer": "2", "shape": "C1-C2-C3-O4 124°; C2-C3-O4-C5 177°; C3-O4-C5-N6 2°; C10-C11-N12-O13 159°; C11-C15-N16-O17 -121°; hydrogen bond N16-H···O13 1.90 Å", "relative_energy_kcal_per_mol": 0.14}
{"conformer": "3", "shape": "C1-C2-C3-O4 118°; C2-C3-O4-C5 -77°; C3-O4-C5-N6 -13°; C10-C11-N12-O13 21°; C11-C15-N16-O17 120°; hydrogen bond N16-H···O14 1.90 Å", "relative_energy_kcal_per_mol": 0.47}
{"conformer": "4", "shape": "C1-C2-C3-O4 0°; C2-C3-O4-C5 -84°; C3-O4-C5-N6 -1°; C10-C11-N12-O13 159°; C11-C15-N16-O17 -120°; hydrogen bond N16-H···O13 1.90 Å", "relative_energy_kcal_per_mol": 0.63}
{"conformer": "5", "shape": "C1-C2-C3-O4 124°; C2-C3-O4-C5 178°; C3-O4-C5-N6 1°; C10-C11-N12-O13 34°; C11-C15-N16-O17 42°; hydrogen bond O17-H···O14 1.95 Å", "relative_energy_kcal_per_mol": 1.38}

**C[S@@](=O)[C@@H](C#N)COC(F)(F)F**

{"conformer": "1", "shape": "C1-S2-C4-C5 66°; S2-C4-C7-O8 -66°; C4-C7-O8-C9 180°; C7-O8-C9-F10 60°", "relative_energy_kcal_per_mol": 0.00}
{"conformer": "2", "shape": "C1-S2-C4-C5 66°; S2-C4-C7-O8 171°; C4-C7-O8-C9 -179°; C7-O8-C9-F10 60°", "relative_energy_kcal_per_mol": 0.45}
{"conformer": "3", "shape": "C1-S2-C4-C5 66°; S2-C4-C7-O8 176°; C4-C7-O8-C9 -99°; C7-O8-C9-F10 58°", "relative_energy_kcal_per_mol": 0.72}
{"conformer": "4", "shape": "C1-S2-C4-C5 -36°; S2-C4-C7-O8 -66°; C4-C7-O8-C9 -179°; C7-O8-C9-F10 -60°", "relative_energy_kcal_per_mol": 1.46}

**C[S@@](=O)[C@H](C#N)COC(F)(F)F**

{"conformer": "1", "shape": "C1-S2-C4-C5 56°; S2-C4-C7-O8 79°; C4-C7-O8-C9 170°; C7-O8-C9-F10 58°", "relative_energy_kcal_per_mol": 0.00}
{"conformer": "2", "shape": "C1-S2-C4-C5 -46°; S2-C4-C7-O8 -66°; C4-C7-O8-C9 174°; C7-O8-C9-F10 179°", "relative_energy_kcal_per_mol": 0.13}
{"conformer": "3", "shape": "C1-S2-C4-C5 62°; S2-C4-C7-O8 -161°; C4-C7-O8-C9 -179°; C7-O8-C9-F10 60°", "relative_energy_kcal_per_mol": 0.68}